Bonds broken and formed, computed (gas phase, 298.15 K, bond dissociation enthalpies in kcal/mol, ±0.6 kcal/mol)

CC(C)(C)c1ccc(CN)cc1N + chlorine, ClCl → hydrogen chloride, Cl + CC(C)(C)c1ccc(C(N)Cl)cc1N: ΔH -34.5 kcal/mol
  broken: H-C in CC(C)(C)c1ccc(CN)cc1N 80.7, Cl-Cl in chlorine, ClCl 57.8
  formed: H-Cl in hydrogen chloride, Cl 103.0, C-Cl in CC(C)(C)c1ccc(C(N)Cl)cc1N 70.0

CC(C)(C)c1ccc(F)cc1C#N + chlorine, ClCl → CC(C)(CCl)c1ccc(F)cc1C#N + hydrogen chloride, Cl: ΔH -28.5 kcal/mol
  broken: C-H in CC(C)(C)c1ccc(F)cc1C#N 101.5, Cl-Cl in chlorine, ClCl 57.8
  formed: C-Cl in CC(C)(CCl)c1ccc(F)cc1C#N 84.8, H-Cl in hydrogen chloride, Cl 103.0

CC(C)(C)c1ccc(S(C)(=O)=O)cc1S + chloromethane, CCl → Cc1ccc(S(C)(=O)=O)cc1S + CC(C)(C)Cl: ΔH -10.6 kcal/mol
  broken: C-C in CC(C)(C)c1ccc(S(C)(=O)=O)cc1S 95.6, C-Cl in chloromethane, CCl 83.6
  formed: C-C in Cc1ccc(S(C)(=O)=O)cc1S 104.4, C-Cl in CC(C)(C)Cl 85.4